**Reaction energies, calculated (isolated molecules, 298.15 K, machine-learned potential, ±0.5 kcal/mol)**

reaction	type	ΔH (kcal/mol)	ΔG (kcal/mol)	log10 K
C#CCC1CN1C=O + chlorine, ClCl ⇌ C#CC(Cl)C1CN1C=O + hydrogen chloride, Cl	chlorination of a saturated carbon	-25.8	-25.4	18.6
C#CCC1CN1C=O + hydrogen, [H][H] ⇌ C=CCC1CN1C=O	hydrogenation of the C#C bond to C=C	-40.9	-32.1	23.6
C#CCC1CN1C=O + methane, C ⇌ propyne, C#CC + CC1CN1C=O	exchange of groups with methane	1.1	0.0	0.0
C#CCC1CN1C=O + methane, C ⇌ acetylene, C#C + CCC1CN1C=O	exchange of groups with methane	5.7	5.8	-4.3
N#CCC=CCBr + hydrogen chloride, Cl ⇌ N#CCC(Cl)CCBr	addition of hydrogen chloride to the C=C bond	-15.6	-4.3	3.1
N#CCC=CCBr + methane, C ⇌ C=CCC#N + bromoethane, CCBr	exchange of groups with methane	3.7	2.0	-1.5
N#CCC=CCBr + 1,3-butadiene, C=CC=C ⇌ N#CCC1CC=CCC1CBr	Diels-Alder reaction with 1,3-butadiene	-42.4	-26.9	19.7
N#CCC=CCBr + hydrogen bromide, Br ⇌ N#CCC(Br)CCBr	addition of hydrogen bromide to the C=C bond	-17.3	-5.9	4.3
C#CCCC=C + hydrogen, [H][H] ⇌ C=CCCC=C	hydrogenation of the C#C bond to C=C	-39.9	-30.8	22.6
C#CCCC=C + hydrogen, [H][H] ⇌ C#CCCCC	hydrogenation of the C=C bond	-30.4	-21.8	16.0
C#CCCC=C + bromine, BrBr ⇌ C#CCCC(Br)CBr	addition of bromine to the C=C bond	-30.5	-18.9	13.8
C#CCCC=C + water, O ⇌ C#CCCC(C)O	addition of water to the C=C bond	-13.2	-1.9	1.4
C=CCC(=C)C1CO1 + hydrogen bromide, Br ⇌ C=C(CC(C)Br)C1CO1	addition of hydrogen bromide to the C=C bond	-19.8	-8.5	6.2
C=CCC(=C)C1CO1 + bromine, BrBr ⇌ C=CCC(Br)(CBr)C1CO1	addition of bromine to the C=C bond	-27.7	-15.8	11.5
C=CCC(=C)C1CO1 + methane, C ⇌ isopropenyloxirane, C=C(C)C1CO1 + propene, C=CC	exchange of groups with methane	2.0	0.2	-0.1
C=CCC(=C)C1CO1 + hydrogen bromide, Br ⇌ C=CCC(CBr)C1CO1	addition of hydrogen bromide to the C=C bond	-15.7	-4.7	3.5